Reaction enthalpies from bond strengths (computed, isolated molecules, 298.15 K, bond dissociation enthalpies in kJ/mol, from a machine-learned potential, ±2 kJ/mol)

COc1ccc(CSCN)cc1 + CCl -> COc1ccc(C)cc1 + NCSCCl; broken C-C in COc1ccc(CSCN)cc1 406.2, C-Cl in CCl 349.7; formed C-C in COc1ccc(C)cc1 433.7, C-Cl in NCSCCl 317.3; ΔH 755.9 - 751.0 = 4.9 kJ/mol

CS(=O)(=O)CSCC#N + S -> N#CCS + CS(=O)(=O)CS; broken C-S in CS(=O)(=O)CSCC#N 280.6, S-H in S 380.5; formed C-S in N#CCS 269.4, S-H in CS(=O)(=O)CS 372.7; ΔH 661.1 - 642.1 = 19.0 kJ/mol